**Calculated reaction thermochemistry (isolated molecules, 298.15 K, from a machine-learned potential, ±0.03 eV)**

| reaction | type | reaction enthalpy (eV) | Gibbs energy of reaction (eV) | log10 K |
| --- | --- | --- | --- | --- |
| C=C(C)C(C=O)C=CCF + C → C=C(C)C(C)C=CCF + C=O | exchange of groups with methane | 0.407 | 0.373 | -6.3 |
| C=C(C)C(C=O)C=CCF + Br → CC(CBr)C(C=O)C=CCF | addition of hydrogen bromide to the C=C bond | -0.723 | -0.216 | 3.7 |
| C=CCCOCN(C)C + Br → CN(C)COCCCCBr | addition of hydrogen bromide to the C=C bond | -0.749 | -0.261 | 4.4 |
| C=CCCOCN(C)C + C=CC=C → CN(C)COCCC1CC=CCC1 | Diels-Alder reaction with 1,3-butadiene | -1.727 | -1.042 | 17.6 |
| CSC + ClCl → CSCCl + Cl | chlorination of a saturated carbon | -1.202 | -1.200 | 20.3 |
| CSC + OO → CS(C)=O + O | oxidation of the sulfur atom with hydrogen peroxide | -2.283 | -2.232 | 37.7 |